**Enthalpies of isomers of C14H22Si, calculated (isolated molecules, 298.15 K, machine-learned potential, ±0.2 kcal/mol)**

{"isomer": "CC(C)/C=C\\c1cccc([Si](C)(C)C)c1", "enthalpy_above_the_lowest_of_these_kcal_per_mol": 1.6}
{"isomer": "CC(C)/C=C/c1cccc([Si](C)(C)C)c1", "enthalpy_above_the_lowest_of_these_kcal_per_mol": 0.0}